Distorted molecules: computed positions (nm) and forces (kJ/mol/nm, ±9); atoms in the order of the SMILES, hydrogens last

C=CO[C@@H](C#N)/C=C/CC#N

Energy above the relaxed shape: 461.5 kJ/mol

19
positions, forces
C -0.3165 0.0600 -0.1123 -6702 -5668 -1428
C -0.2371 0.1517 -0.1076 9557 8394 3882
O -0.0890 0.1320 -0.0566 -2084 -1327 -1875
C -0.0475 -0.0171 -0.0575 -3315 4685 5448
C -0.0544 -0.0646 -0.1807 1290 -8646 -13148
N -0.0460 -0.1425 -0.2852 -809 6080 7671
C 0.0755 -0.0122 0.0152 2015 5400 -8924
C 0.1049 -0.0739 0.1149 4116 -3902 9044
C 0.2465 -0.0760 0.1962 -780 -3056 -6937
C 0.3419 0.0101 0.1269 -2705 -2780 2303
N 0.4213 0.0619 0.0671 2985 2343 -2309
H -0.2969 -0.0490 -0.1216 -257 1100 280
H -0.4197 0.0991 -0.1240 457 -874 -101
H -0.2385 0.2710 -0.0865 -719 -3088 -1078
H -0.1277 -0.0618 0.0027 188 -355 63
H 0.1535 0.0513 -0.0461 -1210 -1130 1446
H 0.0338 -0.1287 0.1699 -855 -824 389
H 0.2369 -0.0482 0.2888 -801 1334 5015
H 0.2802 -0.1892 0.1892 -371 2314 259

C#C/C=C(\c1ccc(N)cc1)C1CC1

Energy above the relaxed shape: 60.6 kJ/mol

27
positions, forces
C -0.1141 0.2591 0.2691 6 -20 -3
C -0.1031 0.1394 0.2567 10 -16 13
C -0.0914 -0.0021 0.2461 5 44 24
C -0.0446 -0.0656 0.1370 -186 -9 15
C -0.0036 0.0103 0.0162 -18 1 16
C 0.1306 0.0372 -0.0105 -4 9 0
C 0.1682 0.1097 -0.1226 29 2 13
C 0.0720 0.1575 -0.2116 -23 22 -41
N 0.1099 0.2254 -0.3278 -25 -17 12
C -0.0625 0.1309 -0.1856 7 -17 7
C -0.0993 0.0585 -0.0730 -18 14 -22
C -0.0367 -0.2133 0.1352 779 116 -1078
C 0.0764 -0.2789 0.0475 -6125 -5869 5520
C -0.0745 -0.2897 0.0103 1219 746 -21
H -0.1227 0.3644 0.2787 -7 25 1
H -0.1222 -0.0602 0.3323 -1 3 0
H 0.2065 0.0025 0.0584 0 -4 2
H 0.2730 0.1299 -0.1413 -14 -4 4
H 0.0392 0.2872 -0.3641 3 -5 1
H 0.1987 0.2721 -0.3208 23 13 0
H -0.1384 0.1671 -0.2539 7 -2 12
H -0.2041 0.0400 -0.0533 14 2 3
H -0.0643 -0.2601 0.2288 282 -99 -17
H 0.1106 -0.3750 0.0986 10 1551 -982
H 0.1364 -0.2265 -0.0041 3950 3592 -3487
H -0.1305 -0.3811 0.0235 290 -119 -39
H -0.1007 -0.2312 -0.0766 -214 42 49